Bond strengths, computed (gas phase, 298.15 K, ±0.6 kcal/mol):

COC(=O)c1cccc(CO)c1

bond: radicals formed; bond dissociation enthalpy (kcal/mol)
- C-H: COC(=O)c1[c]c(CO)ccc1 + hydrogen atom ([H]); 114.1
- C-H: COC(=O)c1[c]ccc(CO)c1 + hydrogen atom ([H]); 113.9
- C-H: COC(=O)c1cc[c]c(CO)c1 + hydrogen atom ([H]); 113.0
- C-H: COC(=O)c1c[c]cc(CO)c1 + hydrogen atom ([H]); 112.8
- C-C: CO[C]=O + OCc1c[c]ccc1; 107.7
- O-H: COC(=O)c1cccc(C[O])c1 + hydrogen atom ([H]); 105.1
- C-O: methoxy radical (C[O]) + O=[C]c1cccc(CO)c1; 100.6
- C-C: COC(=O)c1c[c]ccc1 + [CH2]O; 99.4
- C-H: [CH2]OC(=O)c1cccc(CO)c1 + hydrogen atom ([H]); 99.2
- C-O: methyl radical ([CH3]) + [O]C(=O)c1cccc(CO)c1; 87.7
- C-H: COC(=O)c1cccc([CH]O)c1 + hydrogen atom ([H]); 83.1
- C-O: [CH2]c1cccc(C(=O)OC)c1 + hydroxyl radical ([OH]); 81.6

COC(=O)c1cccc(N(C)C)c1

- C-H: COC(=O)c1[c]ccc(N(C)C)c1 + hydrogen atom ([H]); 114.7
- C-H: COC(=O)c1[c]c(N(C)C)ccc1 + hydrogen atom ([H]); 112.4
- C-H: COC(=O)c1c[c]cc(N(C)C)c1 + hydrogen atom ([H]); 112.4
- C-H: COC(=O)c1cc[c]c(N(C)C)c1 + hydrogen atom ([H]); 111.3
- C-C: CO[C]=O + CN(C)c1c[c]ccc1; 107.9
- C-O: methoxy radical (C[O]) + CN(C)c1cccc([C]=O)c1; 100.2
- C-H: [CH2]OC(=O)c1cccc(N(C)C)c1 + hydrogen atom ([H]); 99.0
- C-N: COC(=O)c1c[c]ccc1 + C[N]C; 95.2
- C-H: [CH2]N(C)c1cccc(C(=O)OC)c1 + hydrogen atom ([H]); 90.5
- C-O: methyl radical ([CH3]) + CN(C)c1cccc(C([O])=O)c1; 87.0
- C-N: C[N]c1cccc(C(=O)OC)c1 + methyl radical ([CH3]); 70.6